## Electron affinities of radicals, calculated (isolated molecules, 298.15 K, from a machine-learned potential, ±0.6 kcal/mol)

| radical | anion | electron affinity (kcal/mol) |
| --- | --- | --- |
| CC(C)C1=Cc2cccc(N(C)C)c2[N]1 | CC(C)c1cc2cccc(N(C)C)c2[n-]1 | 53.6 |
| CC(C)C1=Cc2cccc(CN)c2[N]1 | CC(C)c1cc2cccc(CN)c2[n-]1 | 60.5 |
| CC(C)c1cccc2c1[N]C(c1ccccc1)=C2 | CC(C)c1cccc2cc(-c3ccccc3)[n-]c12 | 61.9 |
| CC(C)C1=Cc2cccc(C=O)c2[N]1 | CC(C)c1cc2cccc(C=O)c2[n-]1 | 66.3 |
| CC(C)C1=Cc2cccc(C(N)=O)c2[N]1 | CC(C)c1cc2cccc(C(N)=O)c2[n-]1 | 67.5 |
| CC(C)C1=Cc2cccc([N+](=O)[O-])c2[N]1 | CC(C)c1cc2cccc([N+](=O)[O-])c2[n-]1 | 71.9 |
| CC(C)c1cc2cccc(C([NH])=O)c2[nH]1 | CC(C)c1cc2cccc(C([NH-])=O)c2[nH]1 | 76.0 |